# Proton affinities (calculated, gas phase, 298.15 K, ±1.9 kJ/mol)

## CC(N)(C#N)CC#N

{"ion_formed": "CC([NH3+])(C#N)CC#N", "atom": "N", "proton_affinity_kj_per_mol": 829.0}
{"ion_formed": "CC(N)(C#N)CC#[NH+]", "atom": "N", "proton_affinity_kj_per_mol": 784.9}
{"ion_formed": "CC(N)(C#[NH+])CC#N", "atom": "N", "proton_affinity_kj_per_mol": 782.1}

## COC1CCN1

{"ion_formed": "COC1CC[NH2+]1", "atom": "N", "proton_affinity_kj_per_mol": 944.3}

## N#CC1CCC(=O)N1

{"ion_formed": "N#CC1CCC(=[OH+])N1", "atom": "O", "proton_affinity_kj_per_mol": 843.3}
{"ion_formed": "[NH+]#CC1CCC(=O)N1", "atom": "N", "proton_affinity_kj_per_mol": 766.9}

## O=C(C[SiH3])SCF

{"ion_formed": "[OH+]=C(C[SiH3])SCF", "atom": "O", "proton_affinity_kj_per_mol": 820.8}

## COCC1CCCO1

{"ion_formed": "COCC1CCC[OH+]1", "atom": "O", "proton_affinity_kj_per_mol": 875.6}
{"ion_formed": "C[OH+]CC1CCCO1", "atom": "O", "proton_affinity_kj_per_mol": 865.5}

## C=CCC(=O)C(=O)O

{"ion_formed": "C=CCC(=O)C(O)=[OH+]", "atom": "O", "proton_affinity_kj_per_mol": 785.3}
{"ion_formed": "C=CCC(=[OH+])C(=O)O", "atom": "O", "proton_affinity_kj_per_mol": 783.9}
{"ion_formed": "C=CCC(=O)C(=O)[OH2+]", "atom": "O", "proton_affinity_kj_per_mol": 705.4}

## C=NOC(=O)CC(C)C

{"ion_formed": "C=NOC(=[OH+])CC(C)C", "atom": "O", "proton_affinity_kj_per_mol": 862.7}
{"ion_formed": "C=[NH+]OC(=O)CC(C)C", "atom": "N", "proton_affinity_kj_per_mol": 859.3}

## CC(C#N)CCN(C)C

{"ion_formed": "CC(C#N)CC[NH+](C)C", "atom": "N", "proton_affinity_kj_per_mol": 963.3}

## N#Cc1cc(Br)on1

{"ion_formed": "N#Cc1cc(Br)o[nH+]1", "atom": "N", "proton_affinity_kj_per_mol": 780.8}
{"ion_formed": "[NH+]#Cc1cc(Br)on1", "atom": "N", "proton_affinity_kj_per_mol": 751.1}

## Nc1ccc(C=O)nc1

{"ion_formed": "Nc1ccc(C=O)[nH+]c1", "atom": "N", "proton_affinity_kj_per_mol": 935.8}
{"ion_formed": "Nc1ccc(C=[OH+])nc1", "atom": "O", "proton_affinity_kj_per_mol": 898.6}
{"ion_formed": "[NH3+]c1ccc(C=O)nc1", "atom": "N", "proton_affinity_kj_per_mol": 824.1}

## CC(C)[SiH2]OCS

{"ion_formed": "CC(C)[SiH2][OH+]CS", "atom": "O", "proton_affinity_kj_per_mol": 816.1}
{"ion_formed": "CC(C)[SiH2]OC[SH2+]", "atom": "S", "proton_affinity_kj_per_mol": 794.7}